## Calculated electron affinities of radicals (isolated molecules, 298.15 K, ±2 kJ/mol)

| radical | anion | electron affinity (kJ/mol) |
| --- | --- | --- |
| [O]C(=O)N(Oc1ccccc1)OC(F)(F)F | O=C([O-])N(Oc1ccccc1)OC(F)(F)F | 440 |
| O=C(O)N([S])C1CCC1 | O=C(O)N([S-])C1CCC1 | 237 |
| O=C(O)N([S])c1ccc([N+](=O)[O-])cc1 | O=C(O)N([S-])c1ccc([N+](=O)[O-])cc1 | 320 |
| [O]C(=O)N([SiH3])[N+](=O)[O-] | O=C([O-])N([SiH3])[N+](=O)[O-] | 429 |